Calculated positions (Å) and forces (eV/Å, ±0.009), distorted molecules. Atoms in the order of the SMILES, hydrogens last

**C=C[C@H](CF)OC/C=C/C**

Energy above the relaxed shape: 1.725 eV

Positions:
C1 -2.027 -0.582 1.217
C2 -1.309 0.300 1.682
C3 0.195 0.432 1.370
C4 1.002 0.457 2.698
F5 0.539 1.542 3.540
O6 0.605 1.573 0.714
C7 0.101 1.482 -0.670
C8 0.784 0.399 -1.476
C9 0.052 -0.598 -2.074
C10 0.551 -1.590 -2.947
H11 -3.088 -0.583 1.440
H12 -1.700 -1.464 0.785
H13 -1.651 1.285 2.182
H14 0.502 -0.512 0.944
H15 0.780 -0.497 3.309
H16 2.020 0.564 2.491
H17 -0.955 1.417 -0.723
H18 0.419 2.519 -1.175
H19 1.815 0.443 -1.586
H20 -1.083 -0.547 -2.037
H21 1.683 -1.504 -3.029
H22 0.274 -1.590 -3.951
H23 0.376 -2.637 -2.471

Forces:
C1 -5.724 -4.292 -0.951
C2 5.348 8.438 2.244
C3 0.184 -0.930 3.699
C4 -3.432 -0.826 1.549
F5 0.817 -1.183 -1.126
O6 -1.196 -0.163 -2.442
C7 3.102 2.649 -1.049
C8 -3.596 -1.206 -0.051
C9 -1.713 3.644 1.372
C10 3.801 -3.637 1.085
H11 -0.117 0.023 -0.126
H12 0.900 -1.344 -1.136
H13 0.094 -1.938 -0.668
H14 0.321 -0.277 -0.871
H15 0.489 1.432 -1.008
H16 1.554 0.435 -0.057
H17 -1.054 -0.221 0.235
H18 -0.746 -2.057 1.258
H19 1.791 0.002 -0.115
H20 1.415 0.049 0.454
H21 -1.106 -0.165 0.318
H22 -1.254 0.058 -1.513
H23 0.122 1.508 -1.102

Bond to hydrogen, length, relaxed length, force on H away from its neighbour:
C1–H11 1.084 1.081 0.089
C1–H12 1.035 1.083 1.904
C2–H13 1.156 1.082 -1.967
C3–H14 1.080 1.098 0.677
C4–H15 1.154 1.090 -1.811
C4–H16 1.044 1.090 1.571
C7–H17 1.059 1.094 1.052
C7–H18 1.196 1.089 -2.512
C8–H19 1.038 1.087 1.792
C9–H20 1.137 1.087 -1.396
C10–H21 1.138 1.088 -1.135
C10–H22 1.042 1.091 1.792
C10–H23 1.163 1.091 -1.826

**NC(=O)CSCCF**

Energy above the relaxed shape: 0.184 eV

Positions:
N1 0.945 1.806 0.307
C2 -0.098 1.389 1.030
O3 -1.057 2.101 1.314
C4 0.020 0.009 1.619
S5 0.999 -1.244 0.762
C6 -0.145 -1.664 -0.592
C7 -0.425 -0.571 -1.619
F8 0.745 -0.125 -2.217
H9 0.826 2.693 -0.164
H10 1.552 1.196 -0.097
H11 -0.993 -0.346 1.791
H12 0.501 0.089 2.638
H13 0.332 -2.487 -1.115
H14 -1.111 -2.008 -0.128
H15 -1.102 -0.973 -2.384
H16 -0.908 0.278 -1.135

Forces:
N1 -1.453 2.698 0.296
C2 -0.582 0.456 0.713
O3 0.456 -0.478 -0.266
C4 0.288 -0.528 1.243
S5 -0.277 0.239 -0.348
C6 -0.405 0.029 0.233
C7 -0.303 -0.157 0.551
F8 -0.259 -0.212 0.097
H9 0.041 -0.171 0.217
H10 1.871 -2.127 -1.081
H11 -0.055 -0.117 0.010
H12 -0.465 0.095 -1.037
H13 -0.041 -0.271 0.107
H14 0.840 0.283 -0.598
H15 0.316 0.159 0.036
H16 0.027 0.102 -0.171

Bond to hydrogen, length, relaxed length, force on H away from its neighbour:
N1–H9 1.011 1.003 -0.256
N1–H10 0.951 1.006 3.019
C4–H11 1.087 1.089 0.091
C4–H12 1.130 1.091 -1.127
C6–H13 1.086 1.089 0.136
C6–H14 1.126 1.091 -1.054
C7–H15 1.098 1.091 -0.278
C7–H16 1.090 1.089 -0.008

**O=C(CCc1ccccc1)O/N=C\S**

Energy above the relaxed shape: 1.537 eV

Positions:
O1 -0.583 1.848 -2.312
C2 -0.506 1.796 -1.096
C3 -1.557 1.901 -0.043
C4 -2.099 0.472 0.097
C5 -1.172 -0.588 0.328
C6 -0.604 -1.382 -0.681
C7 0.343 -2.340 -0.408
C8 0.772 -2.449 0.897
C9 0.299 -1.756 1.887
C10 -0.681 -0.808 1.657
O11 0.670 1.891 -0.554
N12 1.765 1.970 -1.547
C13 2.839 1.334 -1.124
S14 3.114 0.301 0.209
H15 -2.359 2.603 -0.305
H16 -1.106 2.152 0.901
H17 -2.932 0.449 0.698
H18 -2.670 0.201 -0.950
H19 -0.950 -1.236 -1.748
H20 0.844 -2.909 -1.188
H21 1.539 -3.205 1.149
H22 0.622 -1.893 2.935
H23 -1.159 -0.183 2.451
H24 3.629 1.431 -1.803
H25 1.757 0.425 0.598

Forces:
O1 -1.598 -0.871 1.021
C2 -0.269 2.404 -3.314
C3 -0.488 -1.286 -0.047
C4 -2.622 0.521 -5.162
C5 2.699 -1.853 2.122
C6 -1.226 0.669 -1.935
C7 0.444 0.272 -0.342
C8 3.164 -4.135 -2.248
C9 -1.850 2.672 4.589
C10 -1.664 1.433 -0.914
O11 3.619 -0.644 1.538
N12 0.892 -0.593 1.144
C13 -2.786 0.898 -0.349
S14 -1.846 0.070 0.855
H15 0.415 -0.280 -0.075
H16 0.243 0.434 0.245
H17 -1.591 0.021 2.106
H18 1.492 0.790 2.025
H19 0.401 -0.096 1.356
H20 -0.387 0.078 0.136
H21 -0.387 0.433 -0.403
H22 -0.011 -0.066 -0.796
H23 0.715 -0.744 -0.533
H24 1.096 0.219 -0.860
H25 1.544 -0.346 -0.158

Bond to hydrogen, length, relaxed length, force on H away from its neighbour:
C3–H15 1.098 1.089 -0.464
C3–H16 1.076 1.088 0.418
C4–H17 1.027 1.090 2.521
C4–H18 1.223 1.089 -2.605
C6–H19 1.131 1.083 -1.414
C7–H20 1.088 1.080 -0.317
C8–H21 1.106 1.081 -0.656
C9–H22 1.105 1.081 -0.750
C10–H23 1.118 1.084 -1.100
C13–H24 1.046 1.081 1.406
S14–H25 1.417 1.339 -1.552

**C=CC(C=C)S/C=C/OC**

Energy above the relaxed shape: 6.928 eV

Positions:
C1 -1.463 0.909 -1.492
C2 -1.677 0.530 -0.153
C3 -1.157 -0.734 0.439
C4 -2.237 -1.445 1.147
C5 -3.367 -1.260 1.256
S6 0.249 -0.256 1.537
C7 1.392 0.319 0.617
C8 2.466 -0.400 0.369
O9 3.749 0.066 -0.479
C10 3.708 1.261 -0.902
H11 -1.006 0.145 -2.233
H12 -1.789 1.687 -1.814
H13 -2.015 1.166 0.510
H14 -0.688 -1.245 -0.321
H15 -1.796 -2.456 1.694
H16 -4.150 -1.844 1.747
H17 -3.983 -0.502 0.758
H18 1.221 1.381 0.121
H19 2.627 -1.354 0.601
H20 4.462 1.243 -1.474
H21 2.739 1.164 -1.742
H22 3.295 1.979 -0.307

Forces:
C1 3.637 -11.585 5.589
C2 2.842 -1.814 -6.234
C3 -0.708 2.758 0.055
C4 18.056 -6.927 0.980
C5 -18.531 3.398 0.758
S6 -4.683 -2.797 4.986
C7 2.797 4.950 -5.173
C8 3.744 3.994 -3.590
O9 -3.223 -8.006 6.704
C10 -8.807 1.117 -3.330
H11 -0.781 1.434 1.427
H12 -3.630 9.250 -3.794
H13 -2.080 3.336 3.008
H14 0.740 -1.833 -1.569
H15 -0.902 2.487 -1.189
H16 0.965 -0.530 0.352
H17 0.881 0.533 -0.116
H18 0.745 -2.120 0.953
H19 0.697 -3.539 1.141
H20 6.079 2.191 -4.044
H21 1.945 1.219 1.120
H22 0.219 2.486 1.965

Bond to hydrogen, length, relaxed length, force on H away from its neighbour:
C1–H11 1.158 1.082 -2.167
C1–H12 0.903 1.081 10.634
C2–H13 0.979 1.084 4.923
C3–H14 1.029 1.093 2.407
C4–H15 1.231 1.085 -2.894
C5–H16 1.093 1.080 -0.250
C5–H17 1.096 1.081 -0.074
C7–H18 1.185 1.081 -2.407
C8–H19 0.995 1.082 3.772
C10–H20 0.947 1.084 7.244
C10–H21 1.286 1.090 -2.289
C10–H22 1.020 1.092 2.808

**CC(=O)CCSSC[N+](=O)[O-]**

Energy above the relaxed shape: 0.299 eV

Positions:
C1 2.149 0.691 1.465
C2 1.833 0.251 0.074
O3 2.344 0.851 -0.872
C4 0.947 -0.947 -0.072
C5 0.553 -1.143 -1.510
S6 -0.448 0.117 -2.274
S7 -2.384 -0.381 -1.757
C8 -2.757 0.747 -0.391
N9 -2.067 0.398 0.887
O10 -1.240 1.197 1.292
O11 -2.344 -0.689 1.413
H12 2.515 -0.142 2.101
H13 1.195 1.093 1.971
H14 2.890 1.483 1.488
H15 1.530 -1.790 0.274
H16 0.092 -0.891 0.645
H17 1.459 -1.243 -2.193
H18 -0.012 -2.090 -1.657
H19 -2.393 1.791 -0.661
H20 -3.811 0.667 -0.190

Forces:
C1 -1.158 0.289 1.719
C2 1.234 1.315 -0.339
O3 -0.885 -0.966 0.593
C4 -0.560 0.395 0.176
C5 0.352 -1.872 -1.039
S6 -0.646 0.625 -0.140
S7 0.432 0.047 0.163
C8 1.035 1.286 -0.644
N9 -0.157 -1.005 0.140
O10 0.067 -0.023 0.214
O11 0.251 1.009 -0.404
H12 -0.324 0.330 -0.416
H13 1.310 -0.689 -0.763
H14 0.012 -0.002 -0.243
H15 0.221 -0.391 0.043
H16 0.530 0.047 -0.685
H17 -1.014 0.363 0.954
H18 0.408 0.522 0.252
H19 -0.723 -1.392 0.470
H20 -0.385 0.110 -0.052

Bond to hydrogen, length, relaxed length, force on H away from its neighbour:
C1–H12 1.110 1.089 -0.593
C1–H13 1.152 1.090 -1.660
C1–H14 1.085 1.085 0.002
C4–H15 1.082 1.094 0.438
C4–H16 1.117 1.091 -0.843
C5–H17 1.139 1.088 -1.411
C5–H18 1.112 1.088 -0.685
C8–H19 1.138 1.083 -1.620
C8–H20 1.076 1.088 0.359

**C[C@H](Cc1ccc(N)cc1)OC(=O)CN**

Energy above the relaxed shape: 0.157 eV

Positions:
C1 -1.403 1.840 -0.291
C2 -1.055 0.557 0.426
C3 -0.529 -0.532 -0.502
C4 0.829 -0.190 -1.050
C5 1.003 0.262 -2.355
C6 2.258 0.612 -2.839
C7 3.381 0.519 -2.019
N8 4.637 0.930 -2.479
C9 3.216 0.066 -0.708
C10 1.959 -0.283 -0.237
O11 -2.278 0.098 1.049
C12 -2.138 -0.703 2.113
O13 -1.080 -1.042 2.581
C14 -3.492 -1.128 2.650
N15 -3.452 -1.966 3.826
H16 -1.775 2.582 0.412
H17 -2.170 1.656 -1.043
H18 -0.518 2.237 -0.786
H19 -0.327 0.738 1.216
H20 -1.315 -0.686 -1.397
H21 -0.475 -1.463 0.063
H22 0.144 0.341 -3.010
H23 2.366 0.963 -3.857
H24 5.410 0.494 -2.002
H25 4.748 0.870 -3.476
H26 4.078 -0.012 -0.057
H27 1.854 -0.639 0.781
H28 -4.066 -0.224 2.856
H29 -4.017 -1.641 1.844
H30 -2.891 -2.786 3.638
H31 -2.971 -1.480 4.572

Forces:
C1 0.010 -0.022 0.003
C2 -0.090 0.007 -0.114
C3 -1.481 -0.280 -1.718
C4 -0.088 -0.011 -0.056
C5 0.029 0.024 -0.038
C6 -0.028 0.005 -0.011
C7 0.020 0.010 -0.024
N8 0.026 -0.024 0.077
C9 0.005 -0.007 0.038
C10 0.010 -0.003 -0.002
O11 -0.004 0.016 0.004
C12 -0.003 -0.021 0.019
O13 0.017 -0.002 -0.001
C14 -0.024 0.024 -0.026
N15 0.003 0.017 0.016
H16 -0.003 0.018 0.014
H17 0.004 -0.006 0.001
H18 -0.007 -0.001 0.003
H19 0.014 -0.019 -0.007
H20 1.685 0.320 1.939
H21 -0.067 -0.014 -0.072
H22 0.003 -0.009 0.010
H23 0.001 -0.005 0.014
H24 -0.030 0.018 -0.019
H25 -0.001 -0.004 -0.044
H26 -0.013 0.000 -0.012
H27 -0.002 -0.001 0.004
H28 0.004 -0.007 -0.001
H29 0.008 0.003 0.008
H30 0.009 -0.022 -0.006
H31 -0.005 -0.002 -0.001

Bond to hydrogen, length, relaxed length, force on H away from its neighbour:
C1–H16 1.088 1.088 0.022
C1–H17 1.090 1.090 -0.002
C1–H18 1.089 1.089 -0.007
C2–H19 1.089 1.089 0.001
C3–H20 1.201 1.092 -2.589
C3–H21 1.090 1.090 -0.029
C5–H22 1.083 1.083 -0.009
C6–H23 1.082 1.082 -0.015
N8–H24 1.008 1.008 -0.040
N8–H25 1.005 1.005 0.044
C9–H26 1.083 1.083 -0.018
C10–H27 1.084 1.084 0.004
C14–H28 1.090 1.090 -0.008
C14–H29 1.090 1.090 -0.011
N15–H30 1.011 1.011 0.024
N15–H31 1.012 1.012 -0.004

**CC#C/C=C/C=C\C=C\[C@H]1CO1**

Energy above the relaxed shape: 11.193 eV

Positions:
C1 3.399 3.437 -3.080
C2 2.104 3.253 -2.440
C3 1.104 2.742 -1.818
C4 -0.148 2.604 -1.205
C5 -0.373 1.554 -0.685
C6 -1.621 1.292 -0.252
C7 -1.912 0.066 0.744
C8 -1.093 -1.153 0.742
C9 -1.465 -2.159 1.672
C10 -0.521 -3.516 1.843
C11 -0.661 -4.231 2.888
O12 -1.158 -4.560 1.813
H13 4.190 3.300 -2.675
H14 3.367 4.443 -3.320
H15 3.644 2.780 -4.035
H16 -0.845 3.075 -1.266
H17 0.544 0.533 -0.562
H18 -2.239 2.072 0.132
H19 -3.157 0.014 1.089
H20 -0.005 -1.245 0.388
H21 -2.527 -2.241 2.064
H22 0.377 -3.334 1.247
H23 0.113 -4.800 3.381
H24 -1.586 -3.930 3.555

Forces:
C1 -8.491 -0.470 -7.007
C2 -3.130 -3.452 2.761
C3 4.406 3.992 -3.138
C4 16.468 -0.249 -4.269
C5 2.428 -14.187 5.007
C6 -3.747 -6.141 7.178
C7 -1.911 2.652 -4.344
C8 -0.237 -1.202 3.252
C9 1.193 -0.851 -1.894
C10 3.237 16.297 -7.886
C11 -0.618 -1.828 17.168
O12 -7.177 -11.346 -9.748
H13 9.114 -1.820 6.571
H14 0.392 2.052 -1.266
H15 -1.434 1.347 1.336
H16 -13.266 11.052 -1.895
H17 -2.879 3.459 -0.538
H18 -0.706 0.886 -0.767
H19 4.069 0.003 -0.721
H20 -1.900 0.578 0.162
H21 1.467 0.234 -0.282
H22 0.115 -0.517 0.216
H23 0.163 -0.258 -0.002
H24 2.442 -0.230 0.107

Bond to hydrogen, length, relaxed length, force on H away from its neighbour:
C1–H13 0.899 1.089 11.255
C1–H14 1.035 1.088 2.277
C1–H15 1.185 1.089 -2.120
C4–H16 0.843 1.084 17.272
C5–H17 1.378 1.083 -4.527
C6–H18 1.067 1.084 0.781
C7–H19 1.293 1.084 -4.111
C8–H20 1.148 1.083 -1.897
C9–H21 1.135 1.084 -1.487
C10–H22 1.093 1.084 -0.109
C11–H23 1.080 1.081 0.252
C11–H24 1.179 1.084 -1.913

**O[C@H]1C[C@H]1C(F)F**

Energy above the relaxed shape: 1.081 eV

Positions:
O1 1.293 -0.994 -0.931
C2 0.879 0.305 -0.631
C3 -0.479 0.729 -1.096
C4 -0.116 0.583 0.279
C5 -0.664 -0.651 1.063
F6 -1.883 -0.273 1.775
F7 0.300 -0.878 2.117
H8 1.886 -1.307 -0.268
H9 1.699 1.044 -0.786
H10 -0.740 1.726 -1.507
H11 -1.143 -0.141 -1.528
H12 -0.057 1.508 0.942
H13 -0.798 -1.544 0.556

Forces:
O1 -0.960 -0.047 -0.695
C2 4.132 0.711 -3.606
C3 -2.464 -1.327 -3.253
C4 -3.313 0.061 6.830
C5 0.475 4.268 3.818
F6 2.403 -0.987 -1.714
F7 -1.623 0.036 -1.739
H8 0.523 -0.114 0.732
H9 -0.765 -0.514 0.291
H10 0.618 -0.901 0.292
H11 1.469 1.857 0.802
H12 -0.035 -1.522 -0.839
H13 -0.461 -1.520 -0.921

Bond to hydrogen, length, relaxed length, force on H away from its neighbour:
O1–H8 0.943 0.960 0.881
C2–H9 1.115 1.083 -0.944
C3–H10 1.110 1.077 -1.063
C3–H11 1.177 1.081 -2.497
C4–H12 1.140 1.081 -1.725
C5–H13 1.036 1.087 1.821